Vibrations (computed, gas phase, harmonic)

O/N=C/C[C@@H]1C[C@](O)(F)CC[C@@H]1OCc1nn[nH]n1, C10H16FN5O3

Vibrational wavenumbers, cm⁻¹: 9, 28, 39, 50, 52, 82, 117, 129, 176, 186, 227, 231, 261, 296, 324, 336, 344, 348, 393, 397, 430, 451, 469, 480, 534, 555, 582, 617, 654, 681, 706, 742, 773, 827, 841, 869, 882, 930, 944, 957, 976, 989, 999, 1016, 1040, 1044, 1063, 1067, 1080, 1106, 1120, 1136, 1141, 1155, 1174, 1192, 1201, 1233, 1256, 1264, 1277, 1286, 1296, 1316, 1351, 1357, 1376, 1379, 1380, 1390, 1397, 1411, 1428, 1443, 1450, 1478, 1480, 1484, 1490, 1497, 1500, 1541, 1698, 3024, 3029, 3040, 3042, 3048, 3056, 3072, 3090, 3096, 3109, 3128, 3132, 3156, 3655, 3817, 3845
Zero-point energy: 743.1 kJ/mol
Entropy at 298.15 K (vibrations below 60 cm^-1 counted as 60): 570.6 J/(mol K)
Rotational constants (GHz): 0.520, 0.255, 0.196

O/N=C\C[C@@H]1C[C@@](O)(F)CC[C@H]1OCc1nn[nH]n1, C10H16FN5O3

Vibrational wavenumbers, cm⁻¹: 17, 32, 49, 55, 75, 78, 108, 141, 179, 189, 202, 253, 282, 316, 330, 344, 360, 370, 384, 410, 442, 472, 486, 503, 520, 553, 604, 626, 660, 677, 706, 739, 763, 818, 831, 864, 872, 910, 916, 942, 951, 992, 1012, 1023, 1032, 1047, 1056, 1061, 1097, 1128, 1130, 1139, 1156, 1161, 1186, 1192, 1194, 1249, 1254, 1259, 1283, 1291, 1307, 1329, 1341, 1359, 1362, 1379, 1384, 1390, 1392, 1400, 1415, 1428, 1454, 1473, 1484, 1488, 1489, 1496, 1503, 1541, 1708, 2988, 3042, 3050, 3052, 3058, 3059, 3075, 3096, 3101, 3118, 3128, 3135, 3178, 3656, 3818, 3845
Zero-point energy: 744.6 kJ/mol
Entropy at 298.15 K (vibrations below 60 cm^-1 counted as 60): 565.8 J/(mol K)
Rotational constants (GHz): 0.557, 0.260, 0.210

O/N=C/CC[C@@H]1CSCS[C@H]1F, C7H12FNOS2

Vibrational wavenumbers, cm⁻¹: 32, 43, 81, 107, 140, 174, 209, 247, 252, 299, 312, 348, 356, 376, 396, 440, 502, 537, 570, 691, 754, 777, 794, 803, 822, 898, 909, 950, 966, 1006, 1056, 1069, 1094, 1100, 1138, 1164, 1199, 1211, 1224, 1240, 1280, 1292, 1306, 1330, 1352, 1366, 1381, 1403, 1438, 1446, 1466, 1493, 1502, 1705, 3023, 3030, 3033, 3048, 3052, 3064, 3093, 3107, 3115, 3120, 3132, 3844
Zero-point energy: 500.7 kJ/mol
Entropy at 298.15 K (vibrations below 60 cm^-1 counted as 60): 473.7 J/(mol K)
Rotational constants (GHz): 0.967, 0.444, 0.364

O/N=C\CC[C@@H]1CSCS[C@H]1F, C7H12FNOS2

Vibrational wavenumbers, cm⁻¹: 37, 54, 76, 96, 144, 172, 245, 259, 281, 297, 312, 351, 364, 382, 425, 468, 522, 593, 658, 690, 753, 782, 791, 802, 838, 872, 903, 908, 922, 1011, 1030, 1067, 1084, 1097, 1139, 1166, 1194, 1208, 1224, 1240, 1288, 1304, 1326, 1333, 1354, 1366, 1383, 1395, 1407, 1437, 1461, 1496, 1501, 1711, 3023, 3029, 3031, 3048, 3064, 3072, 3094, 3127, 3131, 3134, 3174, 3846
Zero-point energy: 502.4 kJ/mol
Entropy at 298.15 K (vibrations below 60 cm^-1 counted as 60): 469.5 J/(mol K)
Rotational constants (GHz): 0.996, 0.510, 0.398

O/N=C/CCOCc1nonc1F, C6H8FN3O3

Vibrational wavenumbers, cm⁻¹: 19, 27, 41, 65, 111, 166, 189, 222, 271, 313, 340, 361, 404, 462, 480, 555, 575, 622, 668, 733, 792, 827, 900, 911, 929, 942, 973, 1021, 1046, 1070, 1095, 1143, 1157, 1242, 1270, 1277, 1288, 1311, 1369, 1403, 1428, 1446, 1470, 1475, 1495, 1527, 1567, 1642, 1706, 3004, 3040, 3046, 3061, 3116, 3121, 3142, 3845
Zero-point energy: 405.1 kJ/mol
Entropy at 298.15 K (vibrations below 60 cm^-1 counted as 60): 471.1 J/(mol K)
Rotational constants (GHz): 2.170, 0.287, 0.275

O/N=C\CCOCc1nonc1F, C6H8FN3O3

Vibrational wavenumbers, cm⁻¹: 22, 25, 42, 54, 103, 168, 198, 223, 311, 317, 339, 389, 436, 479, 514, 597, 622, 668, 694, 733, 791, 841, 888, 890, 902, 923, 934, 1017, 1041, 1061, 1076, 1131, 1156, 1243, 1271, 1284, 1310, 1330, 1380, 1386, 1401, 1427, 1470, 1478, 1495, 1528, 1567, 1642, 1709, 3016, 3040, 3060, 3075, 3119, 3126, 3198, 3849
Zero-point energy: 406.7 kJ/mol
Entropy at 298.15 K (vibrations below 60 cm^-1 counted as 60): 467.8 J/(mol K)
Rotational constants (GHz): 1.943, 0.332, 0.309